## Bond strengths, computed (gas phase, 298.15 K, some bonds left out, ±0.5 kcal/mol)

### CS(=O)(=O)c1nc(F)cc(C(F)(F)F)n1

bond: radicals formed, bond dissociation enthalpy (kcal/mol)
C-S: C[S](=O)=O + Fc1cc(C(F)(F)F)n[c]n1, 72.5
C-S: [CH3] (methyl radical) + O=[S](=O)c1nc(F)cc(C(F)(F)F)n1, 74.2
C-C: CS(=O)(=O)c1n[c]cc(F)n1 + F[C](F)F, 102.3
C-H: [CH2]S(=O)(=O)c1nc(F)cc(C(F)(F)F)n1 + [H] (hydrogen atom), 104.6
C-F: CS(=O)(=O)c1nc(F)cc([C](F)F)n1 + [F] (fluorine atom), 116.0
C-H: CS(=O)(=O)c1nc(F)[c]c(C(F)(F)F)n1 + [H] (hydrogen atom), 118.5
C-F: CS(=O)(=O)c1n[c]cc(C(F)(F)F)n1 + [F] (fluorine atom), 125.5

### CN(C)CC=CC(C)(C)C

C-N: C[N]C + [CH2]C=CC(C)(C)C, 65.7
C-C: C[C](C)C=CCN(C)C + [CH3] (methyl radical), 73.3
C-N: [CH3] (methyl radical) + C[N]CC=CC(C)(C)C, 79.4
C-H: CN(C)[CH]C=CC(C)(C)C + [H] (hydrogen atom), 80.5
C-H: [CH2]N(C)CC=CC(C)(C)C + [H] (hydrogen atom), 92.5
C-C: [CH2]N(C)C + [CH]=CC(C)(C)C, 92.6
C-C: [CH]=CCN(C)C + C[C](C)C (tert-butyl radical), 98.3
C-H: [CH2]C(C)(C)C=CCN(C)C + [H] (hydrogen atom), 102.3
C-H: CN(C)CC=[C]C(C)(C)C + [H] (hydrogen atom), 108.3
C-H: CN(C)C[C]=CC(C)(C)C + [H] (hydrogen atom), 108.7

### NC(=O)c1cocc1Cc1ccccc1

C-H: NC(=O)c1cocc1[CH]c1ccccc1 + [H] (hydrogen atom), 84.3
C-C: [CH2]c1cocc1C(N)=O + [c]1ccccc1 (phenyl radical), 93.4
C-N: [NH2] (amino radical) + O=[C]c1cocc1Cc1ccccc1, 98.1
C-C: NC(=O)c1[c]coc1 + [CH2]c1ccccc1 (benzyl radical), 98.8
C-C: N[C]=O + [c]1cocc1Cc1ccccc1, 109.1
N-H: [NH]C(=O)c1cocc1Cc1ccccc1 + [H] (hydrogen atom), 110.8
C-H: NC(=O)c1cocc1Cc1c[c]ccc1 + [H] (hydrogen atom), 112.7
C-H: NC(=O)c1cocc1Cc1[c]cccc1 + [H] (hydrogen atom), 112.7
C-H: NC(=O)c1cocc1Cc1cc[c]cc1 + [H] (hydrogen atom), 113.1
C-H: NC(=O)c1[c]occ1Cc1ccccc1 + [H] (hydrogen atom), 119.4
C-H: NC(=O)c1co[c]c1Cc1ccccc1 + [H] (hydrogen atom), 120.0

### C=CC(NC=CC#N)NC(C)=O

C-N: C=C[CH]NC(C)=O + N#CC=C[NH], 57.7
C-N: C=C[CH]NC=CC#N + CC([NH])=O, 79.1
C-H: C=C[C](NC=CC#N)NC(C)=O + [H] (hydrogen atom), 80.8
C-C: C=CC(N[C]=O)NC=CC#N + [CH3] (methyl radical), 89.4
N-H: C=CC([N]C=CC#N)NC(C)=O + [H] (hydrogen atom), 89.4
C-C: [CH]=C (vinyl radical) + CC(=O)N[CH]NC=CC#N, 95.0
C-H: [CH2]C(=O)NC(C=C)NC=CC#N + [H] (hydrogen atom), 98.4
C-N: C=CC([NH])NC=CC#N + C[C]=O (acetyl radical), 98.7
C-H: C=CC(N[C]=CC#N)NC(C)=O + [H] (hydrogen atom), 107.5
C-H: C=CC(NC=[C]C#N)NC(C)=O + [H] (hydrogen atom), 109.0
C-N: C=CC([NH])NC(C)=O + [CH]=CC#N, 109.3
N-H: C=CC([N]C(C)=O)NC=CC#N + [H] (hydrogen atom), 109.4
C-H: C=[C]C(NC=CC#N)NC(C)=O + [H] (hydrogen atom), 110.3
C-H: [CH]=CC(NC=CC#N)NC(C)=O + [H] (hydrogen atom), 112.0
C-C: [CH]=CNC(C=C)NC(C)=O + [C]#N, 139.7

### COC(=O)N(C)c1cnn[nH]1

C-N: COC(=O)[N]c1cnn[nH]1 + [CH3] (methyl radical), 74.5
C-N: CO[C]=O + C[N]c1cnn[nH]1, 85.8
N-H: COC(=O)N(C)C1=CN=N[N]1 + [H] (hydrogen atom), 95.6
C-H: [CH2]N(C(=O)OC)c1cnn[nH]1 + [H] (hydrogen atom), 96.7
C-H: [CH2]OC(=O)N(C)c1cnn[nH]1 + [H] (hydrogen atom), 100.2
C-O: C[O] (methoxy radical) + CN([C]=O)c1cnn[nH]1, 100.6
C-N: C[N]C(=O)OC + [c]1cnn[nH]1, 114.5
C-H: COC(=O)N(C)c1[c]nn[nH]1 + [H] (hydrogen atom), 119.7